# Geometry (computed, gas phase, Å, at the energy minimum)

22
C9H9NO3
C 0.0860 2.6917 1.4557
O -2.2347 2.9955 1.6841
H 2.1723 2.3141 1.1936
O -1.6845 -1.3071 -0.9356
H 1.2915 -0.6906 -2.0301
H -0.5244 -3.4134 -0.5667
H -3.0675 2.5929 1.4283
N 0.4706 -3.4710 -0.4391
C -0.3170 0.4379 -0.1212
C -0.5852 -0.7830 -0.9251
C -1.4144 1.1354 0.3901
C 1.2668 -2.4502 -0.8411
C 0.9807 0.8611 0.1596
C -1.2100 2.2628 1.1674
O 2.4450 -2.3622 -0.5610
H 0.2201 3.5707 2.0694
H 0.1110 -1.9113 -2.5631
C 0.5532 -1.4133 -1.7023
H -2.4110 0.7760 0.1674
C 1.1701 1.9865 0.9580
H 1.8350 0.3085 -0.2045
H 0.8464 -4.1311 0.2164
SMILES: NC(=O)CC(=O)c1cccc(O)c1

21
C9H8FNO2
H 1.1766 -2.5247 -1.7872
H 1.4225 -3.7648 -0.5320
C -2.1363 0.4759 1.2474
C -0.5438 -1.0137 0.2160
N 1.7946 2.4126 -0.7793
H 1.0779 -0.0709 -0.8260
C -0.2397 1.3774 0.0571
C -1.7099 -0.8118 0.9571
F 2.2150 -1.9481 -0.1606
H -2.2682 -1.6763 1.2865
H 2.3156 3.2509 -0.9662
C 0.1905 0.0849 -0.2314
O -0.9248 -3.3403 0.0480
C -1.4070 1.5688 0.7933
C -0.1591 -2.4123 -0.1099
O -0.0469 3.6845 -0.4596
C 0.4955 2.5979 -0.4033
C 1.2037 -2.7164 -0.7128
H -1.7252 2.5815 0.9946
H -3.0379 0.6304 1.8221
H 2.3071 1.6145 -0.4537
SMILES: NC(=O)c1cccc(C(=O)CF)c1

22
C9H9NO2S
C 0.0707 0.6839 0.0302
H 2.7721 3.0903 -1.1913
H -1.0247 1.9344 -1.3402
H 0.6671 -4.3183 1.5858
C 0.2002 -0.6055 0.5489
C -1.7851 -0.0653 -1.3180
H 1.3035 3.8034 0.8644
S 1.5294 3.4629 -1.5178
H -2.5545 0.1441 -2.0469
C 1.0098 1.7273 0.5363
C -0.9236 0.9485 -0.9103
H -0.2318 3.4421 0.0497
C 0.8187 3.1704 0.1278
H -2.3265 -2.1401 -1.0785
N 0.5715 -3.3557 1.3173
C -0.6571 -1.6196 0.1421
C -1.6593 -1.3412 -0.7891
H 1.4053 -2.8125 1.2032
H 0.9655 -0.7664 1.2957
O 1.9341 1.4343 1.2687
C -0.5795 -3.0190 0.6728
O -1.5059 -3.7980 0.5493
SMILES: NC(=O)c1cccc(C(=O)CS)c1